## Tautomeric equilibria, calculated (isolated molecules, 298.15 K, ±0.5 kcal/mol)

tautomer A	tautomer B	ΔH (A to B) (kcal/mol)	ΔG (A to B) (kcal/mol)	B at equilibrium (%)
N=C(O)CNCC1CC1	NC(=O)CNCC1CC1	-12.6	-13.7	>99
NC(O)=CNCC1CC1	NC(=O)CNCC1CC1	-21.1	-21.3	>99
COC(O)=COC(O)=CCl	COC(=O)COC(=O)CCl	-50.9	-50.6	>99
COC(=O)COC(O)=CCl	COC(=O)COC(=O)CCl	-23.9	-24.1	>99
COC(O)=COC(=O)CCl	COC(=O)COC(=O)CCl	-26.8	-26.8	>99
CCC1=NC(C(=N)O)C=C1	CCc1ccc(C(N)=O)[nH]1	-29.2	-29.6	>99
CC=C1C=CC(C(N)=O)N1	CCc1ccc(C(N)=O)[nH]1	-22.1	-22.0	>99
CCC1=NC(=C(N)O)C=C1	CCc1ccc(C(N)=O)[nH]1	-19.9	-20.2	>99
CCc1ccc(C(=N)O)[nH]1	CCc1ccc(C(N)=O)[nH]1	-13.0	-13.3	>99